# Reaction enthalpies from bond strengths (calculated, isolated molecules, 298.15 K, bond dissociation enthalpies in kcal/mol, ±0.5 kcal/mol)

CC(=O)CC1C=N1 + [H][H] (hydrogen) → CC(C)=O (acetone) + C1=NC1; broken C-C in CC(=O)CC1C=N1 88.7, H-H in [H][H] (hydrogen) 104.1; formed C-H in CC(C)=O (acetone) 96.4, C-H in C1=NC1 103.2; ΔH 192.8 - 199.6 = -6.8 kcal/mol

CC(=O)OC1C=N1 + ClCl (chlorine) → CC(=O)OC1(Cl)C=N1 + Cl (hydrogen chloride); broken C-H in CC(=O)OC1C=N1 105.7, Cl-Cl in ClCl (chlorine) 57.8; formed C-Cl in CC(=O)OC1(Cl)C=N1 89.0, H-Cl in Cl (hydrogen chloride) 103.0; ΔH 163.5 - 192.0 = -28.5 kcal/mol